**Enthalpies of isomers (calculated, gas phase, 298.15 K)**

C8H11FO2Si (±2 kJ/mol)

isomer: enthalpy above the lowest of these (kJ/mol)
- COc1ccc(CO[SiH2]F)cc1: 0.0
- COCO[SiH2]c1ccc(F)cc1: 180.7
- OC(O)([SiH3])Cc1ccc(F)cc1: 260.9

C11H13FO3 (±3 kJ/mol)

- COCC[C@@H](C(=O)O)c1ccc(F)cc1: 0.0
- COC(=O)C[C@@H](F)c1ccc(OC)cc1: 28.7

C11H12O2 (±1 kJ/mol)

- C=C/C=C(/C(=O)CC)c1ccco1: 0.0
- C=C/C=C(\C(=O)CC)c1ccco1: 4.9

C12H11FO4 (±1.1 kJ/mol)

- O=C(O)CCC(=O)/C=C(\O)c1ccc(F)cc1: 0.0
- O=C(O)CCC(=O)/C=C(/O)c1ccc(F)cc1: 51.4

C6H13N2O2P (±0.9 kJ/mol)

- CC(=O)N/C(CP(C)C)=N\O: 0.0
- CC(=O)N/C(CP(C)C)=N/O: 12.3

C10H19N5O (±3 kJ/mol)

- CN(C)c1[nH]c(C(C)(C)C)nc1C(=O)NN: 0.0
- NN[C@@]1(NCc2cnc[nH]2)CCC[C@@H]1CO: 96.0
- CN(Nc1cncnn1)[C@@H](CO)C(C)(C)C: 210.4

C9H18N2O2 (±1 kJ/mol)

- COC(=O)[C@@H]1CCC[C@@H](N(C)C)N1: 0.0
- COC(=O)[C@@H]1CCC[C@H](N(C)C)N1: 0.2

C8H15NOS (±0.9 kJ/mol)

- CC(C)[C@@]12OCN[C@@H]1CCS2: 0.0
- CC(C)[C@@]12OCN[C@H]1CCS2: 82.3